## Reaction thermochemistry, computed (isolated molecules, 298.15 K, ±0.019 eV)

reaction	type	heat of reaction (eV)	ΔG (eV)
CC(C=S)CCl + Cl ⇌ CC(C)C=S + ClCl	reverse of the chlorination of a saturated carbon	1.187	1.160
C=S + CC(C)C ⇌ CC(C)C=S + C	reverse of the exchange of groups with methane	-0.351	-0.344
CC(C)(Cl)C=S + Cl ⇌ CC(C)C=S + ClCl	reverse of the chlorination of a saturated carbon	1.356	1.311
C=S + CC ⇌ CC=S + C	reverse of the exchange of groups with methane	-0.368	-0.369
S=CCCl + Cl ⇌ CC=S + ClCl	reverse of the chlorination of a saturated carbon	1.098	1.091
CC(Cl)C=S + Cl ⇌ CCC=S + ClCl	reverse of the chlorination of a saturated carbon	1.275	1.251
C=S + CCC ⇌ CCC=S + C	reverse of the exchange of groups with methane	-0.354	-0.333
S=CCCCl + Cl ⇌ CCC=S + ClCl	reverse of the chlorination of a saturated carbon	1.189	1.167
S=CCOCCl + Cl ⇌ COCC=S + ClCl	reverse of the chlorination of a saturated carbon	1.385	1.342
COC(Cl)C=S + Cl ⇌ COCC=S + ClCl	reverse of the chlorination of a saturated carbon	1.421	1.395
C=S + CCOC ⇌ COCC=S + C	reverse of the exchange of groups with methane	-0.239	-0.196
CC=S + COC ⇌ COCC=S + C	reverse of the exchange of groups with methane	-0.123	-0.066